# Acidities (computed, isolated molecules, 298.15 K, ±0.02 eV)

## C[Si](C)(C)c1cc(C2CCC2)[nH]n1

{"ion_formed": "C[Si](C)(C)c1cc(C2CCC2)[n-]n1", "atom": "N", "deprotonation_enthalpy_ev": 15.095}

## O=C1CC(CO)CCN1O

{"ion_formed": "O=C1[CH-]C(CO)CCN1O", "atom": "C", "deprotonation_enthalpy_ev": 15.542}
{"ion_formed": "O=C1CC(CO)CCN1[O-]", "atom": "O", "deprotonation_enthalpy_ev": 15.603}
{"ion_formed": "O=C1CC(C[O-])CCN1O", "atom": "O", "deprotonation_enthalpy_ev": 15.734}

## O=C(F)CC1CC1

{"ion_formed": "O=C(F)[CH-]C1CC1", "atom": "C", "deprotonation_enthalpy_ev": 15.568}

## C=CCOC(=O)NCC

{"ion_formed": "C=CCOC(=O)[N-]CC", "atom": "N", "deprotonation_enthalpy_ev": 15.573}